# Bond dissociation enthalpy by substituent, computed (isolated molecules, 298.15 K, ±0.02 eV)

substituent: molecule; product; bond dissociation enthalpy (eV)
nitro: O=C(OC[N+](=O)[O-])c1cccc([N+](=O)[O-])c1; O=C(OC[N+](=O)[O-])c1[c]c([N+](=O)[O-])ccc1 + [H]; 5.063
carboxy: O=C(O)COC(=O)c1cccc([N+](=O)[O-])c1; O=C(O)COC(=O)c1[c]c([N+](=O)[O-])ccc1 + [H]; 5.061
formyl: O=CCOC(=O)c1cccc([N+](=O)[O-])c1; O=CCOC(=O)c1[c]c([N+](=O)[O-])ccc1 + [H]; 5.060
methoxycarbonyl: COC(=O)COC(=O)c1cccc([N+](=O)[O-])c1; COC(=O)COC(=O)c1[c]c([N+](=O)[O-])ccc1 + [H]; 5.062
methyl: CCOC(=O)c1cccc([N+](=O)[O-])c1; CCOC(=O)c1[c]c([N+](=O)[O-])ccc1 + [H]; 5.056

chloromethyl: C=CCCCCl; C=C[CH]CCCl + [H]; 3.747
propargyl: C#CCCCC=C; C#CCC[CH]C=C + [H]; 3.747
benzyl: C=CCCCc1ccccc1; C=C[CH]CCc1ccccc1 + [H]; 3.723
ethyl: C=CCCCC; C=C[CH]CCC + [H]; 3.699
cyanomethyl: C=CCCCC#N; C=C[CH]CCC#N + [H]; 3.754

carbamoyl: NC(=O)c1cccc(CCO)c1; NC(=O)c1cc[c]c(CCO)c1 + [H]; 4.892
isopropyl: CC(C)c1cccc(CCO)c1; CC(C)c1cc[c]c(CCO)c1 + [H]; 4.892
methoxycarbonyl: COC(=O)c1cccc(CCO)c1; COC(=O)c1cc[c]c(CCO)c1 + [H]; 4.893
acetamido: CC(=O)Nc1cccc(CCO)c1; CC(=O)Nc1cc[c]c(CCO)c1 + [H]; 4.919
ethynyl: C#Cc1cccc(CCO)c1; C#Cc1cc[c]c(CCO)c1 + [H]; 4.894